## Isomers (computed, isolated molecules, 298.15 K, ±1 kJ/mol)

### C15H19F3N2O2

isomer,relative enthalpy (kJ/mol)
CN(C)[C@@H]1CCO[C@@H](/N=C\c2cccc(OC(F)(F)F)c2)C1,32.3
CN(C)[C@@H]1CCO[C@H](/N=C\c2cccc(OC(F)(F)F)c2)C1,32.9
CN(C)[C@@H]1CCO[C@H](/N=C/c2cccc(OC(F)(F)F)c2)C1,0.0
CN(C)[C@@H]1CCO[C@@H](/N=C/c2cccc(OC(F)(F)F)c2)C1,7.7

### C12H24SSi

isomer,relative enthalpy (kJ/mol)
C[Si](C)(C)[C@@]12CCCC[C@H]1CSCC2,0.0
C[Si](C)(C)[C@@]12CCCC[C@@H]1CSCC2,8.6

### C6H4F6O3

isomer,relative enthalpy (kJ/mol)
O=C[C@@H](/C=C\OC(F)(F)F)OC(F)(F)F,1.4
O=C[C@@H](/C=C/OC(F)(F)F)OC(F)(F)F,0.0

### C10H13NO

isomer,relative enthalpy (kJ/mol)
CO/C=N/Cc1ccc(C)cc1,0.0
CO/C=N\Cc1ccc(C)cc1,16.5